# Calculated binding of pairs of molecules (isolated molecules, best geometry found, against the relaxed molecules far apart, machine-learned potential, ±0.1 kcal/mol)

| pair | energy gained on contact (kcal/mol) |
| --- | --- |
| C=NCCN with CC (ethane) | 1.9 |
| CCC(F)(F)F with CF (fluoromethane) | 2.9 |
| CCBr (bromoethane) with CF (fluoromethane) | 2.9 |
| C=C=CC(C)C with Cl (hydrogen chloride) | 4.0 |
| N/C=C/C(F)F with CCl (chloromethane) | 4.7 |
| CCO (ethanol) with Oc1ccccc1 (phenol) | 8.7 |
| N/N=C/C(=O)O with Oc1ccccc1 (phenol) | 10.1 |
| CC[C@@H](N)C#N with O=c1cccc[nH]1 (2-pyridone) | 11.3 |